Computed reaction enthalpies from bond strengths (isolated molecules, 298.15 K, bond dissociation enthalpies in kJ/mol, ±3 kJ/mol)

NC(=S)CS + F → NF + S=CCS: ΔH 309 kJ/mol
  broken: N-C in NC(=S)CS 422, F-H in F 570
  formed: N-F in NF 292, C-H in S=CCS 391

OCCCCCCCc1ccccc1 + N → NCCc1ccccc1 + CCCCCO: ΔH 36 kJ/mol
  broken: C-C in OCCCCCCCc1ccccc1 374, N-H in N 449
  formed: C-N in NCCc1ccccc1 363, C-H in CCCCCO 424

COC(=O)Cc1cccc(N[N+](=O)[O-])c1 + O → COC(=O)Cc1cccc(O)c1 + N[N+](=O)[O-]: ΔH 14 kJ/mol
  broken: C-N in COC(=O)Cc1cccc(N[N+](=O)[O-])c1 430, O-H in O 496
  formed: C-O in COC(=O)Cc1cccc(O)c1 468, N-H in N[N+](=O)[O-] 444